Reaction enthalpies from bond strengths (calculated, isolated molecules, 298.15 K, bond dissociation enthalpies in kJ/mol, ±2 kJ/mol)

C=CC=C(CF)C(=O)O + hydrogen sulfide, S → C=CC=C(S)C(=O)O + fluoromethane, CF; broken C-C in C=CC=C(CF)C(=O)O 428, S-H in hydrogen sulfide, S 380; formed C-S in C=CC=C(S)C(=O)O 374, C-H in fluoromethane, CF 423; ΔH 808 - 797 = 11 kJ/mol

CC(C)n1nnnc1F + chlorine, ClCl → CC(CCl)n1nnnc1F + hydrogen chloride, Cl; broken C-H in CC(C)n1nnnc1F 434, Cl-Cl in chlorine, ClCl 242; formed C-Cl in CC(CCl)n1nnnc1F 357, H-Cl in hydrogen chloride, Cl 431; ΔH 676 - 788 = -112 kJ/mol

CS(=O)C(O)C(O)C=O + hydrogen chloride, Cl → CS(=O)C(O)(Cl)C(O)C=O + hydrogen, [H][H]; broken C-H in CS(=O)C(O)C(O)C=O 388, Cl-H in hydrogen chloride, Cl 431; formed C-Cl in CS(=O)C(O)(Cl)C(O)C=O 331, H-H in hydrogen, [H][H] 435; ΔH 819 - 766 = 53 kJ/mol

CCCNS(=O)(=O)CC + methane, C → CCS(=O)(=O)NC + propane, CCC; broken N-C in CCCNS(=O)(=O)CC 371, C-H in methane, C 438; formed N-C in CCS(=O)(=O)NC 364, C-H in propane, CCC 424; ΔH 809 - 788 = 21 kJ/mol

C=COC(=O)CCCl + hydrogen chloride, Cl → C=COC(=O)CCl + chloromethane, CCl; broken C-C in C=COC(=O)CCCl 352, Cl-H in hydrogen chloride, Cl 431; formed C-Cl in C=COC(=O)CCl 317, C-H in chloromethane, CCl 415; ΔH 783 - 732 = 51 kJ/mol

COc1nn[nH]n1 + methane, C → CCOc1nn[nH]n1 + hydrogen, [H][H]; broken C-H in COc1nn[nH]n1 417, C-H in methane, C 438; formed C-C in CCOc1nn[nH]n1 381, H-H in hydrogen, [H][H] 435; ΔH 855 - 816 = 39 kJ/mol

CC(=O)CCC(C)N + ammonia, N → acetamide, CC(N)=O + CCC(C)N; broken C-C in CC(=O)CCC(C)N 354, N-H in ammonia, N 449; formed C-N in acetamide, CC(N)=O 410, C-H in CCC(C)N 422; ΔH 803 - 832 = -29 kJ/mol